## Bond strengths, computed (isolated molecules, 298.15 K, from a machine-learned potential, ±2 kJ/mol)

### CCc1cnnc(S(=O)(=O)c2ccc(OC)nn2)c1

| bond | radicals formed | bond dissociation enthalpy (kJ/mol) |
| --- | --- | --- |
| C-H | CCc1cnnc(S(=O)(=O)c2[c]cc(OC)nn2)c1 + [H] | 481 |
| C-H | CCc1[c]c(S(=O)(=O)c2ccc(OC)nn2)nnc1 + [H] | 478 |
| C-H | CCc1cnnc(S(=O)(=O)c2c[c]c(OC)nn2)c1 + [H] | 476 |
| C-H | CCc1[c]nnc(S(=O)(=O)c2ccc(OC)nn2)c1 + [H] | 456 |
| C-O | CCc1cnnc(S(=O)(=O)c2cc[c]nn2)c1 + C[O] | 448 |
| C-C | [CH2]C + COc1ccc(S(=O)(=O)c2c[c]cnn2)nn1 | 433 |
| C-H | [CH2]Cc1cnnc(S(=O)(=O)c2ccc(OC)nn2)c1 + [H] | 428 |
| C-H | [CH2]Oc1ccc(S(=O)(=O)c2cc(CC)cnn2)nn1 + [H] | 417 |
| C-H | C[CH]c1cnnc(S(=O)(=O)c2ccc(OC)nn2)c1 + [H] | 364 |
| C-O | CCc1cnnc(S(=O)(=O)c2ccc([O])nn2)c1 + [CH3] | 330 |
| C-C | [CH3] + [CH2]c1cnnc(S(=O)(=O)c2ccc(OC)nn2)c1 | 329 |
| C-S | CCc1cnnc([S](=O)=O)c1 + COc1cc[c]nn1 | 328 |
| C-S | CCc1c[c]nnc1 + COc1ccc([S](=O)=O)nn1 | 324 |

### CSc1nc(CN)co1

| bond | radicals formed | bond dissociation enthalpy (kJ/mol) |
| --- | --- | --- |
| C-H | CSc1nc(CN)[c]o1 + [H] | 509 |
| C-C | CSc1n[c]co1 + [CH2]N | 434 |
| N-H | CSc1nc(C[NH])co1 + [H] | 422 |
| C-H | [CH2]Sc1nc(CN)co1 + [H] | 402 |
| C-S | C[S] + NCc1co[c]n1 | 393 |
| C-H | CSc1nc([CH]N)co1 + [H] | 340 |
| C-N | [CH2]c1coc(SC)n1 + [NH2] | 311 |
| C-S | [CH3] + NCc1coc([S])n1 | 284 |

### COC(=O)CCC(C)NC(C)=O

| bond | radicals formed | bond dissociation enthalpy (kJ/mol) |
| --- | --- | --- |
| N-H | COC(=O)CCC(C)[N]C(C)=O + [H] | 452 |
| C-H | [CH2]C(CCC(=O)OC)NC(C)=O + [H] | 429 |
| C-O | C[O] + CC(=O)NC(C)CC[C]=O | 425 |
| C-H | COC(=O)C[CH]C(C)NC(C)=O + [H] | 421 |
| C-H | [CH2]OC(=O)CCC(C)NC(C)=O + [H] | 420 |
| C-H | [CH2]C(=O)NC(C)CCC(=O)OC + [H] | 417 |
| C-N | C[CH]CCC(=O)OC + CC([NH])=O | 411 |
| C-N | COC(=O)CCC(C)[NH] + C[C]=O | 409 |
| C-C | CO[C]=O + [CH2]CC(C)NC(C)=O | 401 |
| C-H | COC(=O)[CH]CC(C)NC(C)=O + [H] | 394 |
| C-H | COC(=O)CC[C](C)NC(C)=O + [H] | 394 |
| C-C | [CH2]C(=O)OC + [CH2]C(C)NC(C)=O | 371 |
| C-C | COC(=O)CCC(C)N[C]=O + [CH3] | 370 |
| C-O | [CH3] + CC(=O)NC(C)CCC([O])=O | 368 |
| C-C | [CH2]CC(=O)OC + C[CH]NC(C)=O | 359 |
| C-C | COC(=O)CC[CH]NC(C)=O + [CH3] | 347 |

### N#CC1CCC(=O)C(c2ccccc2)C1

| bond | radicals formed | bond dissociation enthalpy (kJ/mol) |
| --- | --- | --- |
| C-C | [C]#N + O=C1CC[CH]CC1c1ccccc1 | 501 |
| C-H | N#CC1CCC(=O)C(c2cc[c]cc2)C1 + [H] | 472 |
| C-H | N#CC1CCC(=O)C(c2c[c]ccc2)C1 + [H] | 471 |
| C-H | N#CC1CCC(=O)C(c2[c]cccc2)C1 + [H] | 469 |
| C-H | N#CC1[CH]C(c2ccccc2)C(=O)CC1 + [H] | 419 |
| C-H | N#CC1[CH]CC(=O)C(c2ccccc2)C1 + [H] | 419 |
| C-C | N#CC1C[CH]C(=O)CC1 + [c]1ccccc1 | 393 |
| C-H | N#CC1C[CH]C(=O)C(c2ccccc2)C1 + [H] | 389 |
| C-H | N#C[C]1CCC(=O)C(c2ccccc2)C1 + [H] | 379 |
| C-H | N#CC1CCC(=O)[C](c2ccccc2)C1 + [H] | 354 |

### CC(C)C1CC(N(C)C)CO1

| bond | radicals formed | bond dissociation enthalpy (kJ/mol) |
| --- | --- | --- |
| C-H | [CH2]C(C)C1CC(N(C)C)CO1 + [H] | 427 |
| C-H | CC(C)C1[CH]C(N(C)C)CO1 + [H] | 417 |
| C-H | C[C](C)C1CC(N(C)C)CO1 + [H] | 410 |
| C-H | CC(C)C1CC(N(C)C)[CH]O1 + [H] | 393 |
| C-H | CC(C)[C]1CC(N(C)C)CO1 + [H] | 390 |
| C-H | [CH2]N(C)C1COC(C(C)C)C1 + [H] | 386 |
| C-H | CC(C)C1C[C](N(C)C)CO1 + [H] | 382 |
| C-C | [CH3] + C[CH]C1CC(N(C)C)CO1 | 375 |
| C-C | C[CH]C + CN(C)C1C[CH]OC1 | 353 |
| C-N | C[N]C1COC(C(C)C)C1 + [CH3] | 327 |
| C-N | CC(C)C1C[CH]CO1 + C[N]C | 325 |